## Bonds broken and formed, computed (gas phase, 298.15 K, bond dissociation enthalpies in kcal/mol, machine-learned potential, ±0.5 kcal/mol)

NC(=O)c1ccc(CO)cc1 + water, O → OCc1ccc(O)cc1 + formamide, NC=O; broken C-C in NC(=O)c1ccc(CO)cc1 100.8, O-H in water, O 118.6; formed C-O in OCc1ccc(O)cc1 111.6, C-H in formamide, NC=O 93.8; ΔH 219.4 - 205.4 = 14.0 kcal/mol